Isomers (calculated, isolated molecules, 298.15 K)

C12H12F3N (±0.011 eV):

isomer: ΔH relative to the lowest isomer listed (eV)
- C=C(/C=C\CN)c1ccc(C(F)(F)F)cc1: 0.102
- C=C(/C=C/CN)c1ccc(C(F)(F)F)cc1: 0.000

C9H8F2N4O3 (±0.03 eV):

- O=C(Nc1cc[nH]n1)N(c1cocc1O)C(F)F: 0.054
- O=C(Nc1coc(C(F)F)c1)Nc1cn[nH]c1O: 0.000

C7H7NO5 (±0.01 eV):

- CC(=O)O[C@@H]1C(=O)NC(=O)[C@@H]1C=O: 0.076
- CC(=O)O[C@@H]1C(=O)NC(=O)[C@H]1C=O: 0.000

C12H10N2O3 (±0.012 eV):

- N#Cc1ccc(/C=N\OC(=O)C[C@@H]2CO2)cc1: 0.103
- N#Cc1ccc(/C=N/OC(=O)C[C@@H]2CO2)cc1: 0.000